Computed conformers (isolated molecules, atoms numbered as in the SMILES, hydrogens last, ±0.1 kcal/mol):

[N-]=[N+]=NCC(=O)NCc1ccccc1:

conformer: shape | energy above the lowest (kcal/mol)
1: N2-N3-C4-C5 178°; N3-C4-C5-O6 -179°; C4-C5-N7-C8 -177°; C5-N7-C8-C9 94°; N7-C8-C9-C10 109° | 0.00
2: N2-N3-C4-C5 -176°; N3-C4-C5-O6 178°; C4-C5-N7-C8 177°; C5-N7-C8-C9 -92°; N7-C8-C9-C10 -105° | 0.01
3: N2-N3-C4-C5 180°; N3-C4-C5-O6 -179°; C4-C5-N7-C8 -180°; C5-N7-C8-C9 -163°; N7-C8-C9-C10 -94° | 0.77

BrC[SiH2]c1ccccc1:

1: Br1-C2-Si3-C4 -64°; C2-Si3-C4-C5 -92° | 0.00
2: Br1-C2-Si3-C4 -180°; C2-Si3-C4-C5 -88° | 0.12

C=C[C@H](C)CF:

1: C1-C2-C3-C4 -122°; C2-C3-C5-F6 -180° | 0.00
2: C1-C2-C3-C4 4°; C2-C3-C5-F6 -172° | 0.09
3: C1-C2-C3-C4 4°; C2-C3-C5-F6 68° | 0.90

O=C(O)CCC[C@H](Br)CCO:

1: O1-C2-O3-H12 0°; O1-C2-C4-C5 91°; C2-C4-C5-C6 -55°; C4-C5-C6-C7 -57°; C5-C6-C7-Br8 -66°; hydrogen bond O11-H···O1 1.99 Å | 0.00
2: O1-C2-O3-H12 0°; O1-C2-C4-C5 135°; C2-C4-C5-C6 -60°; C4-C5-C6-C7 -179°; C5-C6-C7-Br8 69° | 3.66
3: O1-C2-O3-H12 0°; O1-C2-C4-C5 -114°; C2-C4-C5-C6 60°; C4-C5-C6-C7 -177°; C5-C6-C7-Br8 -63° | 3.76
4: O1-C2-O3-H12 1°; O1-C2-C4-C5 -93°; C2-C4-C5-C6 177°; C4-C5-C6-C7 -176°; C5-C6-C7-Br8 -65° | 3.79
5: O1-C2-O3-H12 0°; O1-C2-C4-C5 -5°; C2-C4-C5-C6 176°; C4-C5-C6-C7 -178°; C5-C6-C7-Br8 -66° | 3.79

CC(=O)O[C@H]1C=C(CO)C1:

1: C1-C2-O4-C5 -179°; C2-O4-C5-C6 -174°; C6-C7-C8-O9 4°; C7-C8-O9-H18 59° | 0.00
2: C1-C2-O4-C5 -180°; C2-O4-C5-C6 75°; C6-C7-C8-O9 -3°; C7-C8-O9-H18 -55° | 0.00
3: C1-C2-O4-C5 -179°; C2-O4-C5-C6 75°; C6-C7-C8-O9 -117°; C7-C8-O9-H18 60° | 0.44
4: C1-C2-O4-C5 -179°; C2-O4-C5-C6 -174°; C6-C7-C8-O9 0°; C7-C8-O9-H18 179° | 0.62
5: C1-C2-O4-C5 -180°; C2-O4-C5-C6 -175°; C6-C7-C8-O9 -129°; C7-C8-O9-H18 -173° | 1.40

O=[N+]([O-])[C@H](O)COP(=O)(O)O:

1: O1-N2-C4-O5 31°; N2-C4-O5-H13 -88°; N2-C4-C6-O7 41°; C4-C6-O7-P8 73°; C6-O7-P8-O9 -4°; hydrogen bond O5-H···O9 1.74 Å; hydrogen bond O10-H···O1 2.05 Å | 0.00
2: O1-N2-C4-O5 -153°; N2-C4-O5-H13 -73°; N2-C4-C6-O7 46°; C4-C6-O7-P8 84°; C6-O7-P8-O9 43°; hydrogen bond O11-H···O3 2.00 Å | 4.64
3: O1-N2-C4-O5 -13°; N2-C4-O5-H13 26°; N2-C4-C6-O7 63°; C4-C6-O7-P8 102°; C6-O7-P8-O9 33°; hydrogen bond O5-H···O1 1.98 Å; hydrogen bond O11-H···O5 2.00 Å | 4.65
4: O1-N2-C4-O5 18°; N2-C4-O5-H13 -63°; N2-C4-C6-O7 61°; C4-C6-O7-P8 104°; C6-O7-P8-O9 32° | 5.04